Vibrations of C#C[C@]1([C@H](O)CO)N[C@H](C(N)=O)CN1/C=C/[C@@H](N)C(N)=O, C12H19N5O4, calculated (gas phase, harmonic)

Vibrational wavenumbers, cm⁻¹: 32, 39, 44, 57, 62, 82, 92, 106, 108, 143, 147, 174, 192, 231, 249, 270, 283, 298, 309, 316, 331, 342, 349, 400, 417, 425, 454, 462, 503, 515, 527, 540, 542, 580, 598, 608, 629, 638, 658, 678, 683, 689, 734, 747, 770, 787, 815, 842, 857, 864, 947, 963, 974, 985, 1003, 1033, 1046, 1082, 1096, 1101, 1113, 1124, 1127, 1129, 1141, 1153, 1173, 1211, 1226, 1233, 1279, 1292, 1314, 1317, 1330, 1338, 1355, 1360, 1369, 1387, 1392, 1401, 1411, 1436, 1465, 1471, 1518, 1521, 1594, 1627, 1658, 1709, 1742, 1772, 2178, 2997, 3005, 3031, 3035, 3100, 3111, 3118, 3170, 3193, 3459, 3509, 3545, 3550, 3577, 3596, 3642, 3696, 3717, 3725
Zero-point energy: 861.9 kJ/mol
Entropy at 298.15 K (vibrations below 60 cm^-1 counted as 60): 637.6 J/(mol K)
Rotational constants (GHz): 0.422, 0.211, 0.174